**Calculated tautomeric equilibria (gas phase, 298.15 K, ±2 kJ/mol)**

tautomer A: tautomer B | ΔH (A to B) (kJ/mol) | ΔG (A to B) (kJ/mol) | B at equilibrium (%)
C=C(O)ON1CCNCC1: CC(=O)ON1CCNCC1 | -92.1 | -95.3 | >99
CC(C)N1CCN(C(=N)O)CC1: CC(C)N1CCN(C(N)=O)CC1 | -60.6 | -61.2 | >99
C=C(O)N1CCN(CC)CC1: CCN1CCN(C(C)=O)CC1 | -98.1 | -99.4 | >99
CCN1CCN(C(=N)O)CC1: CCN1CCN(C(N)=O)CC1 | -60.6 | -61.2 | >99
C=C(O)ON1CCN(CC)CC1: CCN1CCN(OC(C)=O)CC1 | -77.9 | -81.8 | >99
CN(C)N1CCN(C(=N)O)CC1: CN(C)N1CCN(C(N)=O)CC1 | -61.1 | -60.7 | >99